Geometry, computed (gas phase, Å, at the energy minimum):

24
C9H8N4O3
C 0.55 3.16 1.07
N 1.01 -2.48 -3.87
O -0.03 -0.95 1.22
O -1.63 -0.19 -1.22
N -0.15 -1.31 -2.57
C -0.50 -0.38 -1.54
C 0.14 0.40 1.26
H 0.36 -1.45 3.20
C -0.32 -2.71 -4.05
C 0.65 2.36 -0.07
H -0.51 -2.63 2.20
H 0.71 4.22 1.00
N 1.11 -1.60 -2.93
C 0.44 1.01 0.04
H -1.36 -1.18 2.79
O 0.61 0.20 -1.09
C 0.03 1.20 2.39
C 0.24 2.57 2.28
N -1.07 -1.99 -3.25
H -0.22 0.76 3.34
H 0.89 2.78 -1.04
H 0.15 3.18 3.17
H -0.71 -3.40 -4.76
C -0.41 -1.58 2.43
SMILES: COc1ccccc1OC(=O)n1ncnn1

43
C18H21NO2Si
O 0.91 0.34 -0.11
C 1.61 -3.09 1.08
C 0.98 -0.26 -2.44
C 2.77 1.03 -1.44
C 0.86 -0.86 0.56
C -0.82 -1.51 -3.31
H -0.19 -2.31 -3.70
C -0.23 2.88 1.69
H -3.09 0.96 -0.37
H 3.33 0.53 -4.74
H -2.55 -0.43 3.72
C -1.74 -0.73 3.08
H 0.11 2.93 2.72
C 1.62 -0.19 -3.67
C -0.10 -0.95 1.58
H 4.35 1.63 -2.77
H -1.04 -0.80 -4.11
O -0.21 -0.87 -2.21
H -1.44 1.23 -0.93
C -3.05 2.19 2.60
C 2.84 0.49 -3.78
N -1.17 -1.98 3.24
H 1.19 -0.66 -4.54
H 3.19 1.49 -0.56
H 0.61 -4.13 2.68
C 1.57 0.35 -1.32
C -0.16 -2.14 2.33
H -1.45 -2.66 3.92
H -3.90 1.51 2.50
C 0.68 -3.23 2.10
H -0.56 3.88 1.40
H 2.45 -1.85 -0.47
C -2.22 1.61 -0.27
C -1.12 -0.04 2.06
H -3.39 3.19 2.31
Si -1.63 1.65 1.50
C 1.71 -1.92 0.31
H -2.76 2.22 3.65
H 2.28 -3.91 0.87
H -2.50 2.61 -0.61
H -1.75 -1.93 -2.93
C 3.41 1.10 -2.68
H 0.61 2.60 1.06
SMILES: COc1ccccc1Oc1cccc2[nH]cc([Si](C)(C)C)c12